Tautomers, calculated (isolated molecules, 298.15 K, ±1.7 kJ/mol)

tautomer A	tautomer B	ΔH (A to B) (kJ/mol)	ΔG (A to B) (kJ/mol)
C=C(O)OC1=CC1P(C)C	CC(=O)OC1=CC1P(C)C	-104.2	-106.5
CC(C)C1=CC1=CO	CC(C)C1=CC1C=O	-83.2	-81.4